Geometry, calculated (gas phase, Å, at the energy minimum)

CS(=O)(=O)[C@@]12CCC[C@@H](C(=O)Nc3ccccc3)[C@@H]1CCN2, C16H22N2O3S:

44
CS(=O)(=O)[C@@]12CCC[C@@H](C(=O)Nc3ccccc3)[C@@H]1CCN2
C -0.956 0.959 1.643
H -2.332 2.217 -5.392
H -1.189 1.883 -3.228
H 0.820 -1.568 -1.007
C -0.413 0.041 0.549
H -4.905 -1.101 -4.563
H -3.765 -1.436 -2.409
C -4.094 -0.445 -4.281
H 0.747 -3.236 0.669
H 1.226 -0.091 4.104
C -3.695 0.584 -5.128
C 3.748 1.536 2.057
H 1.560 0.786 0.211
H 1.307 1.376 3.143
H -2.039 1.051 1.543
H -0.996 -0.603 3.120
O 4.078 -0.843 1.098
C -2.651 1.415 -4.741
H -2.165 -0.863 -0.949
H -1.002 1.019 3.802
C 1.548 -2.515 0.836
H -0.533 1.959 1.510
S 3.409 -0.199 2.196
H 1.836 -2.284 2.907
H 2.510 -1.243 -0.632
O -0.227 1.583 -1.273
C -3.453 -0.634 -3.067
H 4.834 1.598 2.040
C -2.403 0.203 -2.683
H 3.342 1.916 1.123
O 3.731 -0.607 3.539
C 1.112 -0.128 0.602
C 1.525 -1.374 -0.199
H -0.868 -0.946 0.682
N 1.336 -1.857 2.138
C 1.588 -0.442 2.026
H 3.354 2.068 2.915
C 0.930 0.351 3.153
H -4.191 0.734 -6.075
N -1.799 -0.066 -1.440
H 2.500 -3.043 0.797
C -0.583 0.401 3.007
C -0.785 0.603 -0.815
C -1.998 1.238 -3.525

Rotational constants (GHz): 0.676, 0.119, 0.117

CS(=O)(=O)[C@@]12CCC[C@@H](C(=O)Nc3ccccc3)[C@H]1CCN2, C16H22N2O3S:

44
CS(=O)(=O)[C@@]12CCC[C@@H](C(=O)Nc3ccccc3)[C@H]1CCN2
H 0.453 0.576 -3.606
N -1.259 -0.558 1.330
H -0.799 1.910 1.685
H 1.428 -0.404 1.486
S 1.472 -0.235 -1.627
H 1.697 3.458 -1.244
H -2.012 2.850 -0.347
O -1.927 0.231 -0.702
C -1.297 0.370 0.335
H -2.983 -5.541 1.546
O 2.724 -0.393 -2.329
H 0.360 -1.185 -3.364
C 1.214 2.569 -1.655
H -0.680 -0.325 2.118
N 3.048 1.468 -0.367
H 1.318 2.561 0.903
H -0.820 -2.251 3.229
H -0.543 3.681 -2.178
H 3.561 -0.349 0.642
C -1.423 -2.668 2.432
C -1.866 -3.979 2.513
H -2.766 -1.805 -0.557
C -0.927 2.811 -0.255
H -0.795 1.958 -2.211
C 0.234 -0.212 -2.892
C 1.660 1.423 -0.756
H 1.594 2.447 -2.671
C 3.211 0.660 0.866
O 1.087 -1.231 -0.661
H 3.944 1.144 1.509
H 3.651 1.142 -1.111
C -2.636 -4.519 1.488
C 1.810 0.611 1.515
C -0.526 1.644 0.659
C -0.309 2.753 -1.655
H -0.606 3.731 0.240
C -2.953 -3.730 0.390
H 1.826 0.964 2.546
C 1.001 1.550 0.621
H -3.550 -4.140 -0.413
C -1.744 -1.878 1.326
H -0.751 -0.122 -2.449
C -2.517 -2.412 0.296
H -1.607 -4.577 3.375

Rotational constants (GHz): 0.474, 0.191, 0.185

COC(=O)[C@@H]1CCN[C@@H](C(C)(C)C)C1, C11H21NO2:

35
COC(=O)[C@@H]1CCN[C@@H](C(C)(C)C)C1
H 0.793 -3.320 1.297
H -1.737 -3.074 1.706
H -0.040 2.536 0.676
H 3.213 1.776 -3.109
H 0.779 -0.644 2.912
H 1.750 -1.905 0.851
C -0.347 -1.488 1.250
H -1.830 -2.525 0.036
H -2.400 1.883 -1.125
C 0.951 1.583 -1.784
H -0.962 -0.770 3.222
O 1.768 0.597 -2.197
H -2.514 -1.529 1.326
H -1.181 3.138 -1.393
H 0.045 -0.967 -1.468
H -1.640 -0.586 -1.098
C -0.610 -0.246 -0.985
H 0.648 -2.638 -0.318
C 0.777 -2.386 0.733
H -1.097 0.878 2.077
C -1.353 2.149 -0.972
C -0.486 1.113 -1.681
H 0.737 0.237 0.608
H -0.819 1.000 -2.717
H 3.537 1.356 -1.421
C -1.690 -2.192 1.065
C 3.134 0.991 -2.362
C -0.301 -0.136 0.505
H -1.745 2.843 1.025
H 0.038 -2.209 3.250
N -1.244 0.824 1.079
H 3.658 0.099 -2.684
C -1.061 2.163 0.518
C -0.111 -1.255 2.744
O 1.341 2.703 -1.567

Rotational constants (GHz): 1.008, 0.486, 0.394